Conformers (calculated, gas phase, atoms numbered as in the SMILES, hydrogens last, ±0.4 kJ/mol)

**Sc1coc(S)n1**

conformer: shape | ΔE (kJ/mol)
1: H8-S1-C2-C3 -130°; O4-C5-S6-H10 -178° | 0.0
2: H8-S1-C2-C3 176°; O4-C5-S6-H10 -3° | 3.3
3: H8-S1-C2-C3 2°; O4-C5-S6-H10 -179° | 3.7
4: H8-S1-C2-C3 -2°; O4-C5-S6-H10 2° | 5.8

**O=C(CC1CCC1)O/N=C/CCl**

1: O1-C2-C3-C4 4°; C2-C3-C4-C5 70°; O1-C2-O8-N9 2°; C2-O8-N9-C10 -179°; N9-C10-C11-Cl12 121° | 0.0
2: O1-C2-C3-C4 2°; C2-C3-C4-C5 70°; O1-C2-O8-N9 -2°; C2-O8-N9-C10 176°; N9-C10-C11-Cl12 -122° | 0.1
3: O1-C2-C3-C4 1°; C2-C3-C4-C5 175°; O1-C2-O8-N9 179°; C2-O8-N9-C10 179°; N9-C10-C11-Cl12 119° | 1.2
4: O1-C2-C3-C4 -2°; C2-C3-C4-C5 -70°; O1-C2-O8-N9 -179°; C2-O8-N9-C10 178°; N9-C10-C11-Cl12 119° | 1.2
5: O1-C2-C3-C4 -3°; C2-C3-C4-C5 -74°; O1-C2-O8-N9 2°; C2-O8-N9-C10 -176°; N9-C10-C11-Cl12 122° | 3.1

**O=C(CC1CCC1)O/N=C\CCl**

1: O1-C2-C3-C4 3°; C2-C3-C4-C5 70°; O1-C2-O8-N9 178°; C2-O8-N9-C10 179°; N9-C10-C11-Cl12 180° | 0.0
2: O1-C2-C3-C4 13°; C2-C3-C4-C5 69°; O1-C2-O8-N9 3°; C2-O8-N9-C10 -177°; N9-C10-C11-Cl12 179° | 2.2
3: O1-C2-C3-C4 99°; C2-C3-C4-C5 -62°; O1-C2-O8-N9 178°; C2-O8-N9-C10 -180°; N9-C10-C11-Cl12 -179° | 2.4